**Heats of reaction (computed, gas phase, 298.15 K, from a machine-learned potential, ±0.03 eV)**

| reaction | heat of reaction (eV) |
| --- | --- |
| CCNC(=O)OCOC(C)=O + ClCl → CCNC(=O)OCOC(=O)CCl + Cl | -1.016 |
| CS(=O)(=O)COC(=O)c1cccc(C=O)c1 + [H][H] → CS(=O)(=O)COC(=O)c1cccc(CO)c1 | -0.638 |